**Enthalpies of isomers, calculated (gas phase, 298.15 K)**

C13H16ClN5O5 (±1.4 kJ/mol):

| isomer | ΔH relative to the lowest isomer listed (kJ/mol) |
| --- | --- |
| CC(=O)N[C@@]1(NC(=O)C#Cc2nc(Cl)no2)[C@H](C)CN(CO)[C@H]1O | 6.3 |
| CC(=O)N[C@]1(NC(=O)C#Cc2nc(Cl)no2)[C@H](C)CN(CO)[C@@H]1O | 3.0 |
| CC(=O)N[C@@]1(NC(=O)C#Cc2nc(Cl)no2)[C@@H](C)CN(CO)[C@@H]1O | 1.0 |
| CC(=O)N[C@@]1(NC(=O)C#Cc2nc(Cl)no2)[C@H](C)CN(CO)[C@@H]1O | 0.0 |

C14H19N5O (±4 kJ/mol):

| isomer | ΔH relative to the lowest isomer listed (kJ/mol) |
| --- | --- |
| c1cc(COC2CCCC2)cc(NCc2nnn[nH]2)c1 | 64.4 |
| CC(=O)Nc1ccc(/N=N/[C@@H]2C[C@@H]3CCN[C@@H]3C2)nc1 | 0.0 |